Calculated isomers (isolated molecules, 298.15 K)

C8H4F3NO3 (±0.7 kcal/mol)

| isomer | ΔH relative to the lowest isomer listed (kcal/mol) |
| --- | --- |
| O=Cc1cc(C(F)(F)F)cc(C(=O)O)n1 | 0.0 |
| O=C(OC(F)(F)F)C(=O)c1ccncc1 | 15.6 |

C15H23N3S2 (±0.9 kcal/mol)

| isomer | ΔH relative to the lowest isomer listed (kcal/mol) |
| --- | --- |
| N#C[C@@H]1CCC[C@@]2(/N=N/[C@@H]3CCCCS3)CSCC[C@@H]12 | 24.0 |
| c1cnc(C[C@@H]2SCCCC[C@H]3CNCSC[C@@H]32)cn1 | 25.4 |
| C1CSC[C@@H](CN[C@@H]2c3nsnc3C[C@H]3CCC[C@@H]32)C1 | 0.0 |

C9H15F2NS (±0.2 kcal/mol)

| isomer | ΔH relative to the lowest isomer listed (kcal/mol) |
| --- | --- |
| FC(F)[C@@H]1C[C@@H]2CCNC[C@H]2CS1 | 0.0 |
| FC(F)[C@@H]1C[C@H]2CCNC[C@H]2CS1 | 6.7 |
| FC(F)[C@@H]1C[C@@H]2CCNC[C@@H]2CS1 | 3.2 |
| FC(F)[C@@H]1C[C@H]2CCNC[C@@H]2CS1 | 6.3 |

C14H26O4S3 (±0.3 kcal/mol)

| isomer | ΔH relative to the lowest isomer listed (kcal/mol) |
| --- | --- |
| CC(C)(C)[C@@H]1CS[C@H](S(=O)(=O)[C@@H]2CCCSCO2)C[C@@H]1O | 0.0 |
| CC(C)(C)[C@@H]1CS[C@@H](S(=O)(=O)[C@@H]2CCCSCO2)C[C@H]1O | 3.5 |
| CC(C)(C)[C@@H]1CS[C@@H](S(=O)(=O)[C@H]2CCCSCO2)C[C@H]1O | 4.3 |
| CC(C)(C)[C@@H]1CS[C@@H](S(=O)(=O)[C@@H]2CCCSCO2)C[C@@H]1O | 3.5 |

C6H6BrNO (±0.19 kcal/mol)

| isomer | ΔH relative to the lowest isomer listed (kcal/mol) |
| --- | --- |
| CC#C[C@@H]1NC(=O)[C@@H]1Br | 1.0 |
| CC#C[C@@H]1NC(=O)[C@H]1Br | 0.0 |

C5H8Cl2O (±0.18 kcal/mol)

| isomer | ΔH relative to the lowest isomer listed (kcal/mol) |
| --- | --- |
| O[C@@H](/C=C\CCl)CCl | 1.4 |
| O[C@@H](/C=C/CCl)CCl | 0.0 |